Relaxed molecules: calculated positions (nm); atoms in the order of the SMILES, hydrogens last

N#CC/C=C\[C@@H](C=O)Oc1ccccc1:

atom x y z
N1 -0.2059 -0.0183 -0.2757
C2 -0.1683 -0.1220 -0.2409
C3 -0.1165 -0.2499 -0.1916
C4 0.0236 -0.2337 -0.1368
C5 0.0528 -0.1720 -0.0224
C6 -0.0476 -0.1120 0.0725
C7 -0.1045 -0.2188 0.1651
O8 -0.1752 -0.3080 0.1256
O9 0.0121 -0.0173 0.1586
C10 0.0460 0.1049 0.1061
C11 0.0202 0.1440 -0.0247
C12 0.0578 0.2720 -0.0655
C13 0.1204 0.3593 0.0220
C14 0.1459 0.3184 0.1528
C15 0.1091 0.1917 0.1950
H16 -0.1174 -0.3213 -0.2737
H17 -0.1839 -0.2871 -0.1145
H18 0.1044 -0.2734 -0.1966
H19 0.1559 -0.1636 0.0096
H20 -0.1322 -0.0680 0.0187
H21 -0.0763 -0.2079 0.2710
H22 -0.0287 0.0786 -0.0954
H23 0.0370 0.3023 -0.1671
H24 0.1490 0.4582 -0.0107
H25 0.1945 0.3855 0.2222
H26 0.1276 0.1584 0.2961

Double bonds: C4=C5, C7=O8
Triple bond: N1#C2
Aromatic bonds: C10:C11, C10:C15, C11:C12, C12:C13, C13:C14, C14:C15

Angles: N1–C2–C3 177°, C2–C3–C4 111°, C3–C4–C5 124°, C4–C5–C6 125°, C5–C6–C7 111°, C5–C6–O9 112°, C7–C6–O9 105°, C6–C7–O8 123°, C6–O9–C10 118°, O9–C10–C11 124°, O9–C10–C15 115°, C11–C10–C15 121°, C10–C11–C12 119°, C11–C12–C13 121°, C12–C13–C14 119°, C13–C14–C15 120°, C10–C15–C14 120°

C6 [C@@H]: H20, C7, O9 clockwise seen from C5
C4=C5 Z: C3 and C6 on the same side

C[C@@H]1C(=O)NC(=O)[C@H]1C1CC1:

atom x y z
C1 0.0460 0.0231 -0.2255
C2 0.0551 -0.0593 -0.0982
C3 0.0179 -0.2046 -0.1220
O4 0.0543 -0.2760 -0.2120
N5 -0.0661 -0.2434 -0.0191
C6 -0.1001 -0.1418 0.0688
O7 -0.1691 -0.1555 0.1664
C8 -0.0360 -0.0136 0.0167
C9 0.0327 0.0639 0.1254
C10 -0.0465 0.1576 0.2112
C11 0.0500 0.2126 0.1099
H12 0.0801 0.1248 -0.2073
H13 0.1074 -0.0211 -0.3037
H14 -0.0569 0.0271 -0.2614
H15 0.1587 -0.0605 -0.0633
H16 -0.1010 -0.3375 -0.0096
H17 -0.1181 0.0468 -0.0232
H18 0.1137 0.0109 0.1740
H19 -0.0203 0.1646 0.3156
H20 -0.1521 0.1660 0.1904
H21 0.0089 0.2587 0.0212
H22 0.1416 0.2569 0.1457

Double bonds: C3=O4, C6=O7

Angles: C1–C2–C3 112°, C1–C2–C8 115°, C3–C2–C8 105°, C2–C3–O4 128°, C2–C3–N5 107°, O4–C3–N5 125°, C3–N5–C6 115°, N5–C6–O7 125°, N5–C6–C8 107°, O7–C6–C8 128°, C2–C8–C6 105°, C2–C8–C9 115°, C6–C8–C9 112°, C8–C9–C10 120°, C8–C9–C11 119°, C10–C9–C11 60°, C9–C10–C11 60°, C9–C11–C10 60°